Geometry and vibrations (computed, gas phase, Å, at the energy minimum):

O=C(O)[C@@H]1CCCC[C@@H]1C[C@@H]1CCc2c[nH]nc21, C14H20N2O2

38
C14H20N2O2
N 0.7241 2.4214 0.1488
C -1.3911 0.2496 1.8843
H 4.7314 1.2127 -1.0582
H -3.1397 -0.1913 -1.0409
H -2.6617 -2.7966 -1.0814
O -1.8252 -0.4969 2.7254
C -2.5940 -2.7311 0.0100
C 2.6788 3.4607 -0.3278
C 0.8205 -0.8917 0.0896
C 1.5590 1.5677 -0.4287
H -3.6778 0.5274 0.4677
C -3.5216 -1.6290 0.5090
N 1.4320 3.5723 0.2005
H 3.4011 -0.4913 -0.0521
H -0.4973 -3.2385 -0.0156
H 3.3489 4.3018 -0.3423
H -4.5350 -1.7975 0.1402
C -1.1431 -2.4588 0.3950
C -0.6777 -1.1047 -0.1396
C -3.0439 -0.2554 0.0475
H -0.3383 1.7988 1.4632
H 3.7082 1.3039 -2.4878
H 3.1890 -0.9594 -1.7382
H -1.0357 -2.4820 1.4813
C 1.4947 0.1239 -0.8383
H -0.8374 -1.1222 -1.2261
C 2.7888 2.1576 -0.7489
C 3.0108 -0.1627 -1.0177
H 1.0259 4.3741 0.6450
H 1.0241 -0.6358 1.1340
C 3.7008 1.1685 -1.4044
H 1.3107 -1.8533 -0.0872
H -1.2860 0.9579 -0.1219
H 1.0087 0.0690 -1.8197
C -1.5732 0.0354 0.3861
H -3.5572 -1.6513 1.5964
O -0.7093 1.3438 2.2480
H -2.9121 -3.6970 0.4048

Frequencies (harmonic, cm-1): 38, 56, 74, 99, 131, 154, 168, 182, 222, 237, 259, 266, 274, 334, 368, 411, 457, 463, 473, 500, 531, 568, 581, 642, 662, 708, 719, 738, 759, 804, 818, 821, 863, 867, 874, 882, 905, 930, 951, 963, 986, 993, 1009, 1048, 1059, 1067, 1075, 1094, 1108, 1118, 1128, 1137, 1162, 1176, 1199, 1212, 1219, 1223, 1231, 1274, 1288, 1293, 1298, 1329, 1331, 1334, 1339, 1356, 1366, 1378, 1387, 1387, 1398, 1407, 1424, 1442, 1444, 1483, 1486, 1488, 1490, 1491, 1495, 1506, 1506, 1518, 1627, 1809, 2978, 2997, 3007, 3016, 3017, 3032, 3043, 3045, 3047, 3060, 3061, 3072, 3072, 3086, 3102, 3112, 3116, 3268, 3428, 3684
Zero-point energy: 9.027 eV
Entropy at 298.15 K (vibrations below 60 cm^-1 counted as 60): 518.3 J/(mol K)
Rotational constants (GHz): 0.815, 0.275, 0.231

O=C(O)[C@@H]1CCCC[C@H]1C[C@@H]1CCc2c[nH]nc21, C14H20N2O2

38
C14H20N2O2
N -3.0993 1.9900 0.6669
H 0.8542 -1.0863 -0.4552
C 3.8573 -0.4423 0.8878
O 2.2780 1.9774 -2.5621
C -1.8806 -1.3189 -0.2869
N -4.4134 2.0268 0.3478
H 3.3675 -1.1011 -1.1005
H -5.9408 0.7376 -0.3773
H 4.0269 0.5038 1.4106
H 3.0193 -1.4003 2.6336
O 1.2571 0.0010 -2.8032
H 4.7962 -0.9966 0.9195
H -3.7542 -2.1000 0.5478
H -3.8023 -1.8919 -1.1980
H 2.6379 -2.1942 1.1146
H 1.5203 0.4804 2.0715
C 1.8164 0.7979 -2.0935
C 2.7516 -1.2164 1.5922
H 2.2700 1.5854 -0.1819
C 3.4740 -0.1579 -0.5574
H -1.3689 -0.3415 1.5956
H 4.2522 0.4206 -1.0575
C 2.1392 0.5993 -0.6360
C 1.4297 -0.4615 1.5187
C -4.9102 0.8341 -0.0846
H 2.0701 1.9913 -3.5053
H -1.3824 -2.2194 0.0699
H -4.9019 2.8992 0.4147
C -2.7772 0.7284 0.4269
C -3.8510 -0.0398 -0.0415
H -0.4828 0.9811 -0.9909
C 1.0114 -0.1456 0.0830
H 0.6464 -1.0390 2.0117
C -0.2780 0.6734 0.0383
C -3.4279 -1.4575 -0.2728
C -1.5113 -0.0612 0.5476
H -1.5517 -1.1463 -1.3142
H -0.1418 1.5900 0.6203

Frequencies (harmonic, cm-1): 20, 33, 41, 61, 92, 113, 154, 156, 177, 238, 258, 268, 286, 320, 366, 408, 442, 460, 477, 491, 509, 557, 573, 618, 644, 658, 682, 729, 758, 764, 799, 806, 812, 852, 867, 900, 910, 934, 959, 962, 976, 978, 1009, 1038, 1051, 1067, 1076, 1088, 1110, 1121, 1124, 1139, 1150, 1162, 1188, 1199, 1223, 1235, 1247, 1271, 1282, 1291, 1307, 1308, 1320, 1322, 1333, 1343, 1362, 1368, 1372, 1382, 1390, 1394, 1410, 1429, 1443, 1477, 1483, 1488, 1491, 1492, 1496, 1507, 1508, 1519, 1626, 1807, 3006, 3018, 3019, 3022, 3025, 3028, 3029, 3039, 3043, 3048, 3068, 3077, 3077, 3080, 3086, 3095, 3105, 3263, 3690, 3762
Zero-point energy: 8.997 eV
Entropy at 298.15 K (vibrations below 60 cm^-1 counted as 60): 536.7 J/(mol K)
Rotational constants (GHz): 0.741, 0.224, 0.202

O=C(O)[C@@H]1CCCC[C@H]1C[C@H]1CCc2c[nH]nc21, C14H20N2O2

38
C14H20N2O2
O -0.8973 2.4630 0.5009
H -1.3439 -1.4100 -1.0829
H 0.3508 0.0726 0.9307
H -2.3459 -1.5539 3.3454
H 2.6632 3.2814 -0.7053
H 0.3502 -2.3992 0.8527
C -1.7318 0.3051 1.3504
H 1.2097 -1.4758 -1.0597
C 2.7048 2.0894 -2.4634
H 2.6407 -0.8800 -3.7617
C 2.0765 0.8855 -2.6780
H 0.4932 -1.9378 -3.3149
H -1.2448 -0.9257 4.5596
C -0.5796 -0.4569 0.6964
C 1.7995 -0.1884 -3.6855
C -0.4698 -1.8492 1.3199
C -1.4082 -1.0082 3.4844
C 0.5625 -0.8836 -3.0521
H 0.6782 -1.2933 3.0484
O -3.0627 2.2088 0.8198
H -1.2245 0.3348 -1.2267
H 3.3151 2.7261 -3.0789
H -0.3393 -0.3884 -3.4183
H 1.5872 0.1840 -4.6856
H -1.3888 -2.4015 1.0961
H -0.2136 -2.7929 3.2440
C -0.7187 -0.5494 -0.8282
N 2.4070 2.4375 -1.1828
C -1.9634 1.7203 0.8455
C 1.4344 0.6014 -1.4687
H -0.6471 0.9660 3.0899
H -2.3919 0.9122 3.3095
H -2.6680 -0.2217 1.1461
C -1.5461 0.3803 2.8737
H -0.0692 1.9592 0.4167
C 0.6350 -0.6640 -1.5181
C -0.2739 -1.7857 2.8291
N 1.6205 1.5379 -0.5482

Frequencies (harmonic, cm-1): 45, 54, 72, 85, 108, 134, 167, 174, 191, 250, 265, 275, 299, 318, 381, 387, 446, 463, 481, 501, 529, 558, 592, 641, 660, 669, 701, 710, 739, 772, 804, 818, 838, 857, 873, 896, 909, 925, 952, 970, 980, 989, 1007, 1048, 1064, 1068, 1072, 1089, 1104, 1118, 1134, 1145, 1149, 1182, 1198, 1216, 1223, 1238, 1245, 1271, 1281, 1292, 1294, 1318, 1323, 1331, 1336, 1338, 1341, 1364, 1373, 1380, 1384, 1390, 1403, 1418, 1447, 1484, 1488, 1488, 1492, 1495, 1496, 1507, 1507, 1520, 1625, 1808, 3007, 3012, 3015, 3019, 3021, 3022, 3026, 3044, 3046, 3047, 3063, 3065, 3076, 3082, 3091, 3102, 3112, 3268, 3596, 3683
Zero-point energy: 9.012 eV
Entropy at 298.15 K (vibrations below 60 cm^-1 counted as 60): 524.3 J/(mol K)
Rotational constants (GHz): 0.682, 0.281, 0.246